Tautomers (calculated, isolated molecules, 298.15 K, from a machine-learned potential, ±1.9 kJ/mol)

tautomer A             tautomer B         ΔH (A to B) (kJ/mol)  ΔG (A to B) (kJ/mol)  B at equilibrium (%)
NCC1CC1=CO             NCC1CC1C=O         -82.9                 -83.3                 >99
C=C(O)c1ccc(O)nn1      CC(=O)c1ccc(O)nn1  -38.0                 -41.6                 >99
CC(=O)C1=CCC(=O)N=N1   CC(=O)c1ccc(O)nn1  -130.0                -127.2                >99
C=C(O)C1C=CC(=O)N=N1   CC(=O)c1ccc(O)nn1  -188.0                -187.5                >99
CC(=O)c1ccc(=O)[nH]n1  CC(=O)c1ccc(O)nn1  24.3                  24.9                  <1